## Computed enthalpies of isomers of C8H13BrO (gas phase, 298.15 K, from a machine-learned potential, ±0.5 kcal/mol)

| isomer | enthalpy above the lowest of these (kcal/mol) |
| --- | --- |
| O=CC[C@H](Br)CC1CCC1 | 3.5 |
| Br[C@H]1CCC[C@H](C2CC2)O1 | 0.0 |